Computed conformers of C=C(C)C/C(O)=C/[S@](C)=O (isolated molecules, atoms numbered as in the SMILES, hydrogens last, machine-learned potential, ±0.1 kcal/mol):

{"conformer": "1", "shape": "C1-C2-C4-C5 103°; C2-C4-C5-O6 165°; C4-C5-O6-H18 -173°; C5-C7-S8-C9 98°; hydrogen bond O6-H···O10 1.68 Å", "energy_above_the_lowest_kcal_per_mol": 0.00}
{"conformer": "2", "shape": "C1-C2-C4-C5 -123°; C2-C4-C5-O6 61°; C4-C5-O6-H18 -169°; C5-C7-S8-C9 94°; hydrogen bond O6-H···O10 1.69 Å", "energy_above_the_lowest_kcal_per_mol": 0.32}
{"conformer": "3", "shape": "C1-C2-C4-C5 118°; C2-C4-C5-O6 -62°; C4-C5-O6-H18 -170°; C5-C7-S8-C9 94°; hydrogen bond O6-H···O10 1.68 Å", "energy_above_the_lowest_kcal_per_mol": 0.44}
{"conformer": "4", "shape": "C1-C2-C4-C5 -113°; C2-C4-C5-O6 -75°; C4-C5-O6-H18 -172°; C5-C7-S8-C9 96°; hydrogen bond O6-H···O10 1.67 Å", "energy_above_the_lowest_kcal_per_mol": 0.58}
{"conformer": "5", "shape": "C1-C2-C4-C5 123°; C2-C4-C5-O6 88°; C4-C5-O6-H18 -169°; C5-C7-S8-C9 98°; hydrogen bond O6-H···O10 1.68 Å", "energy_above_the_lowest_kcal_per_mol": 0.59}